## Conformers of c1coc([C@H]2O[C@@H]2C2CCC2)c1, calculated (gas phase, atoms numbered as in the SMILES, hydrogens last, from a machine-learned potential, ±0.1 kcal/mol)

conformer,shape,relative energy (kcal/mol)
1,O3-C4-C5-O6 -53°; O6-C7-C8-C9 65°,0.00
2,O3-C4-C5-O6 171°; O6-C7-C8-C9 64°,0.37
3,O3-C4-C5-O6 -52°; O6-C7-C8-C9 87°,0.88
4,O3-C4-C5-O6 173°; O6-C7-C8-C9 87°,1.17
5,O3-C4-C5-O6 -53°; O6-C7-C8-C9 -152°,1.59